Geometry, computed (gas phase, Å, at the energy minimum)

16
C5H9BrO
H 2.231 1.176 -0.490
Br -2.352 0.823 -1.167
C 0.728 -0.208 0.229
H -0.408 -1.260 -1.348
O -1.311 0.241 1.370
H -2.523 -1.069 0.439
H -0.351 -2.107 0.202
C -0.007 0.788 1.140
C 1.489 0.485 -0.891
H 1.424 -0.796 0.826
H 2.010 -0.240 -1.514
H 0.803 1.050 -1.522
H 0.455 0.924 2.114
H -0.115 1.758 0.648
C -0.409 -1.126 -0.271
C -1.665 -0.440 0.236

Structure: C[C@H]1CO[C@@H](Br)C1

27
C12H8ClN3O3
C 0.077 -0.961 -0.418
H -0.740 2.201 1.628
C 0.556 3.872 0.852
C 0.940 2.722 0.024
C 0.662 0.369 -0.546
H 1.922 -0.303 -2.139
O -0.629 1.333 1.187
H 2.393 3.816 -1.125
N -2.308 -5.307 0.450
N -2.824 -4.426 1.309
C -0.882 -1.385 0.424
C 0.307 1.485 0.243
C 1.917 2.862 -0.968
N -0.840 -3.649 -0.451
C -1.355 -4.876 -0.374
H -2.804 -2.501 1.998
Cl 3.460 1.920 -2.968
H 0.476 -1.699 -1.105
H 0.869 5.675 1.164
H -1.342 -0.724 1.140
C -2.360 -3.186 1.288
O 1.207 5.002 0.560
O -0.282 3.834 1.738
H -0.963 -5.619 -1.055
C -1.354 -2.767 0.404
C 1.640 0.542 -1.526
C 2.258 1.768 -1.735

Structure: O=C(O)c1cc(Cl)cc(/C=C/c2cnncn2)c1O